One bond to hydrogen stretched or pressed, computed positions (Å) and forces (eV/Å, ±0.009). Atoms in the order of the SMILES, hydrogens last

molecule,bond,relaxed length (Å),length (Å),"force on H, away from its neighbour (eV/Å)",energy above the relaxed shape (eV)
C[Si](C)(C)c1cc(=O)c2ccccc2o1,C4–H24,1.089,1.417,-4.493,0.995
CCCC(=O)C(=O)CCC#N,C9–H22,1.088,1.001,3.763,0.151

## C[Si](C)(C)c1cc(=O)c2ccccc2o1

atom,x (Å),y (Å),z (Å),Fx (eV/Å),Fy (eV/Å),Fz (eV/Å)
C1,2.186,2.781,-0.740,-0.012,0.029,0.004
Si2,0.826,2.106,0.338,0.240,-0.144,-0.115
C3,-0.723,3.131,0.202,0.010,0.018,0.069
C4,1.366,1.964,2.114,3.115,-1.943,0.254
C5,0.420,0.365,-0.272,-0.011,0.002,0.017
C6,1.000,-0.267,-1.314,0.017,0.009,-0.010
C7,0.632,-1.619,-1.714,-0.008,-0.010,-0.016
O8,1.144,-2.208,-2.656,0.000,0.008,0.010
C9,-0.422,-2.216,-0.876,0.001,-0.010,0.005
C10,-0.893,-3.514,-1.114,0.002,0.011,0.004
C11,-1.878,-4.060,-0.316,0.004,0.042,0.017
C12,-2.411,-3.310,0.741,-0.033,-0.042,0.003
C13,-1.962,-2.029,0.994,0.006,0.014,0.011
C14,-0.966,-1.490,0.180,0.023,-0.003,-0.017
O15,-0.560,-0.222,0.481,-0.011,0.006,0.008
H16,3.088,2.173,-0.673,-0.007,-0.012,0.010
H17,2.444,3.794,-0.426,-0.001,-0.007,0.003
H18,1.882,2.828,-1.786,-0.009,0.001,-0.010
H19,-1.533,2.688,0.781,-0.018,-0.005,0.004
H20,-1.054,3.211,-0.834,0.020,-0.012,0.003
H21,-0.550,4.140,0.580,-0.013,0.003,-0.008
H22,1.549,2.951,2.544,0.255,-0.145,0.047
H23,0.597,1.475,2.712,0.219,-0.182,0.072
H24,2.559,1.208,2.230,-3.787,2.393,-0.347
H25,1.771,0.236,-1.880,-0.009,-0.008,0.005
H26,-0.457,-4.061,-1.938,0.004,0.000,-0.006
H27,-2.238,-5.060,-0.503,-0.011,-0.024,-0.002
H28,-3.183,-3.736,1.368,0.022,0.011,-0.017
H29,-2.358,-1.435,1.805,-0.006,0.000,0.002

## CCCC(=O)C(=O)CCC#N

atom,x (Å),y (Å),z (Å),Fx (eV/Å),Fy (eV/Å),Fz (eV/Å)
C1,-2.468,-2.497,-2.014,-0.005,0.014,0.008
C2,-2.196,-1.526,-0.875,-0.012,0.003,-0.003
C3,-0.773,-1.000,-0.915,-0.003,-0.009,-0.018
C4,-0.464,-0.044,0.198,0.006,0.015,0.023
O5,-1.248,0.286,1.060,0.001,-0.003,-0.007
C6,0.955,0.547,0.231,-0.029,-0.010,0.003
O7,1.763,0.234,-0.613,0.030,0.002,-0.009
C8,1.250,1.509,1.349,-0.068,0.084,-0.014
C9,2.680,2.025,1.265,-2.294,2.694,-0.181
C10,2.971,2.957,2.353,-0.021,0.118,0.073
N11,3.178,3.691,3.222,-0.007,-0.046,-0.049
H12,-2.313,-2.019,-2.982,-0.001,-0.002,-0.001
H13,-1.804,-3.360,-1.961,0.005,-0.006,-0.001
H14,-3.493,-2.861,-1.982,0.004,-0.003,-0.002
H15,-2.374,-2.011,0.085,0.005,0.001,-0.001
H16,-2.890,-0.686,-0.921,0.009,-0.005,0.000
H17,-0.557,-0.492,-1.859,-0.001,-0.004,0.010
H18,-0.041,-1.812,-0.866,-0.002,0.003,0.001
H19,1.057,1.007,2.298,0.003,-0.009,0.011
H20,0.526,2.324,1.304,0.000,-0.026,0.008
H21,2.848,2.529,0.315,-0.046,0.057,-0.007
H22,3.330,1.265,1.307,2.428,-2.870,0.160